Geometry and vibrations of O=C(O)CCc1cccc(C2CC2)c1, C12H14O2, calculated (isolated molecules, Å, at the energy minimum):

Frequencies (harmonic, cm-1): 15, 30, 58, 74, 81, 151, 158, 196, 260, 329, 348, 400, 426, 484, 524, 540, 561, 613, 652, 656, 713, 729, 787, 793, 800, 832, 881, 895, 900, 923, 938, 957, 990, 1016, 1027, 1051, 1074, 1075, 1087, 1111, 1134, 1158, 1174, 1182, 1191, 1207, 1229, 1262, 1287, 1304, 1332, 1347, 1357, 1418, 1427, 1466, 1476, 1478, 1500, 1511, 1535, 1636, 1658, 1817, 3051, 3063, 3088, 3113, 3144, 3148, 3152, 3170, 3171, 3178, 3199, 3231, 3244, 3773
Zero-point energy: 6.382 eV
Entropy at 298.15 K (vibrations below 60 cm^-1 counted as 60): 483.7 J/(mol K)
Rotational constants (GHz): 1.175, 0.317, 0.272

28
C12H14O2
H -3.4175 -0.9481 3.0589
C 2.1053 0.2554 0.6693
H 1.6334 2.3196 -0.9463
H 0.8902 1.9126 -5.3928
H 0.0819 0.1857 -2.4969
C 2.1551 -0.6815 1.6935
C -0.2820 0.0181 0.5874
H -2.7584 0.2289 1.8353
C 0.8167 1.6027 -1.0259
C -1.4856 -1.5586 2.1408
H -1.3148 -2.2554 2.9495
H -1.2314 0.3080 0.1501
H 3.1055 -0.9517 2.1322
C 0.9855 -1.2669 2.1641
O 0.9311 1.2265 -4.7152
H 1.0288 -1.9904 2.9677
H -0.1084 2.1765 -0.9751
C -2.6268 -1.8978 1.2140
H 3.0158 0.7175 0.3097
C -0.2509 -0.9252 1.6169
C 0.8968 0.9018 -2.3766
C 0.8411 1.8647 -3.5286
H 1.8179 0.3231 -2.4653
H -3.1616 -2.8178 1.3933
H -2.5004 -1.6367 0.1736
O 0.7312 3.0596 -3.4452
C 0.8806 0.6152 0.1074
C -2.7793 -0.7858 2.2042